Heats of reaction, computed (gas phase, 298.15 K, machine-learned potential, ±0.05 eV)

| reaction | type | ΔH (eV) |
| --- | --- | --- |
| CCOc1nc(C(=NO)C(N)=O)c2c(n1)C(NN)N2 + hydrogen, [H][H] ⇌ CCOc1nc2c(c(C(NO)C(N)=O)n1)NC2NN | hydrogenation of the C=N bond | -0.478 |
| CCOc1nc(C(=NO)C(N)=O)c2c(n1)C(NN)N2 + chlorine, ClCl ⇌ NNC1Nc2c(C(=NO)C(N)=O)nc(OCCCl)nc21 + hydrogen chloride, Cl | chlorination of a saturated carbon | -1.090 |
| CCOc1nc(C(=NO)C(N)=O)c2c(n1)C(NN)N2 + water, O ⇌ CCOc1nc(C(=NO)C(=O)O)c2c(n1)C(NN)N2 + ammonia, N | hydrolysis of the C(=O)-N bond | 0.593 |
| CCOc1nc(C(=NO)C(N)=O)c2c(n1)C(NN)N2 + methane, C ⇌ acetamide, CC(N)=O + CCOc1nc(C=NO)c2c(n1)C(NN)N2 | exchange of groups with methane | 0.429 |
| CCOc1nc(C(=NO)C(N)=O)c2c(n1)C(NN)N2 + methane, C ⇌ CCOc1nc(C)c2c(n1)C(NN)N2 + NC(=O)C=NO | exchange of groups with methane | 0.523 |
| CCOc1nc(C(=NO)C(N)=O)c2c(n1)C(NN)N2 + chlorine, ClCl ⇌ CC(Cl)Oc1nc(C(=NO)C(N)=O)c2c(n1)C(NN)N2 + hydrogen chloride, Cl | chlorination of a saturated carbon | -1.124 |
| CCOc1nc(C(=O)C2CC3CCCCCC3N2)c[nH]1 + hydroxylamine, NO ⇌ CCOc1nc(C(=NO)C2CC3CCCCCC3N2)c[nH]1 + water, O | oxime formation | -0.383 |
| CCOc1nc(C(=O)C2CC3CCCCCC3N2)c[nH]1 + methylamine, CN ⇌ CCOc1nc(C(=NC)C2CC3CCCCCC3N2)c[nH]1 + water, O | imine formation with methylamine | 0.087 |
| CCOc1nc(C(=O)C2CC3CCCCCC3N2)c[nH]1 + methanol, CO ⇌ CCOc1nc(C(O)(OC)C2CC3CCCCCC3N2)c[nH]1 | addition of methanol to the carbonyl group | -0.159 |
| CCOc1nc(C(=O)C2CC3CCCCCC3N2)c[nH]1 + methane, C ⇌ ethane, CC + COc1nc(C(=O)C2CC3CCCCCC3N2)c[nH]1 | exchange of groups with methane | 0.249 |
| CCOc1nc(C(=O)C2CC3CCCCCC3N2)c[nH]1 + chlorine, ClCl ⇌ CCOc1nc(C(=O)C2CC3CCCCCC3N2)c(Cl)[nH]1 + hydrogen chloride, Cl | chlorination of the aromatic ring | -1.059 |
| CCOc1nc(C(=O)C2CC3CCCCCC3N2)c[nH]1 + hydrogen, [H][H] ⇌ CCOc1nc(C(O)C2CC3CCCCCC3N2)c[nH]1 | hydrogenation of the C=O bond | -0.526 |
| CCOc1nc(C(=O)C2CC3CCCCCC3N2)c[nH]1 + hydrogen cyanide, C#N ⇌ CCOc1nc(C(O)(C#N)C2CC3CCCCCC3N2)c[nH]1 | addition of hydrogen cyanide to the carbonyl group | -0.392 |
| CCOc1nc(C(=O)C2CC3CCCCCC3N2)c[nH]1 + water, O ⇌ CCOc1nc(C(O)(O)C2CC3CCCCCC3N2)c[nH]1 | hydration of the carbonyl group | -0.106 |
| CCOc1nc(C(=O)c2nncc(F)n2)nnc1C(C)C + methane, C ⇌ ethane, CC + CCOc1nc(C(=O)c2nncc(F)n2)nnc1CC | exchange of groups with methane | 0.167 |
| CCOc1nc(C(=O)c2nncc(F)n2)nnc1C(C)C + methane, C ⇌ CCOc1nc(C)nnc1C(C)C + O=Cc1nncc(F)n1 | exchange of groups with methane | 0.086 |
| CCOc1nc(C(=O)c2nncc(F)n2)nnc1C(C)C + water, O ⇌ CCOc1nc(C(O)(O)c2nncc(F)n2)nnc1C(C)C | hydration of the carbonyl group | -0.583 |
| CCOc1nc(C(=O)c2nncc(F)n2)nnc1C(C)C + hydroxylamine, NO ⇌ CCOc1nc(C(=NO)c2nncc(F)n2)nnc1C(C)C + water, O | oxime formation | -0.606 |
| CCOc1nc(C(=O)c2nncc(F)n2)nnc1C(C)C + chlorine, ClCl ⇌ CCOc1nc(C(=O)c2nncc(F)n2)nnc1C(C)CCl + hydrogen chloride, Cl | chlorination of a saturated carbon | -1.225 |
| CCOc1nc(C(=O)c2nncc(F)n2)nnc1C(C)C + chlorine, ClCl ⇌ CC(Cl)Oc1nc(C(=O)c2nncc(F)n2)nnc1C(C)C + hydrogen chloride, Cl | chlorination of a saturated carbon | -1.296 |
| CCOc1nc(C(=O)c2nncc(F)n2)nnc1C(C)C + nitric acid, O[N+](=O)[O-] ⇌ CCOc1nc(C(=O)c2nnc([N+](=O)[O-])c(F)n2)nnc1C(C)C + water, O | nitration of the aromatic ring with nitric acid | -0.763 |
| CCOc1nc(C(=O)c2nncc(F)n2)nnc1C(C)C + hydrogen, [H][H] ⇌ CCOc1nc(C(O)c2nncc(F)n2)nnc1C(C)C | hydrogenation of the C=O bond | -1.091 |